Vibrations of O/N=C\c1n[nH]cc1C(F)(F)F, C5H4F3N3O, calculated (isolated molecules, harmonic):

Frequencies (harmonic, cm-1): 31, 65, 111, 146, 213, 233, 292, 376, 404, 466, 527, 541, 567, 594, 637, 651, 673, 751, 759, 857, 876, 886, 963, 987, 1060, 1103, 1185, 1189, 1215, 1262, 1359, 1384, 1422, 1476, 1514, 1554, 1616, 1651, 3203, 3284, 3538, 3678
Zero-point energy: 271 kJ/mol
Entropy at 298.15 K (vibrations below 60 cm^-1 counted as 60): 417.7 J/(mol K)
Rotational constants (GHz): 1.588, 0.677, 0.517